**Enthalpies of isomers (computed, gas phase, 298.15 K)**

C12H11NOSi (±3 kJ/mol)

| isomer | enthalpy above the lowest of these (kJ/mol) |
| --- | --- |
| C=C/C=C(\[SiH3])C(=O)c1ccc(C#N)cc1 | 0 |
| C=C/C=C(/C(=O)[SiH3])c1ccc(C#N)cc1 | 28 |

C9H20FNO2SSi (±1 kJ/mol)

| isomer | enthalpy above the lowest of these (kJ/mol) |
| --- | --- |
| CC[C@@H]1CC[C@H]1[Si@@](C)(CF)CS(N)(=O)=O | 0 |
| CC[C@@H]1CC[C@H]1[Si@](C)(CF)CS(N)(=O)=O | 3 |
| CC[C@@H]1CC[C@@H]1[Si@](C)(CF)CS(N)(=O)=O | 5 |
| CC[C@@H]1CC[C@@H]1[Si@@](C)(CF)CS(N)(=O)=O | 7 |

C11H13NO (±2 kJ/mol)

| isomer | enthalpy above the lowest of these (kJ/mol) |
| --- | --- |
| Cc1cccc(/C=C/CC(N)=O)c1 | 0 |
| CC(=O)C/C=C/c1cccc(N)c1 | 58 |
| CC(=O)c1cccc(/C=C/CN)c1 | 74 |
| NCC/C=C/c1cccc(C=O)c1 | 95 |

C9H6N4O4 (±3 kJ/mol)

| isomer | enthalpy above the lowest of these (kJ/mol) |
| --- | --- |
| NC(=O)Oc1c(C(=O)O)nnc2ncccc12 | 0 |
| O=C(O)c1cc(O)ccc1/N=N/c1ncno1 | 210 |
| O=C(O[C@@H]1COc2nnoc21)c1ncccn1 | 332 |
| O=C(Oc1ccccc1/C=N/O)c1nnno1 | 389 |
| O=C(Nc1ccnnc1)c1ccoc1[N+](=O)[O-] | 430 |
| COC(=O)c1cccc2c([N+](=O)[O-])nnnc12 | 464 |

C11H12F3N (±1 kJ/mol)

| isomer | enthalpy above the lowest of these (kJ/mol) |
| --- | --- |
| C#C[C@@H]1C[C@@H](CC)[C@H](C#N)[C@H]1C(F)(F)F | 0 |
| C#C[C@@H]1C[C@@H](CC)[C@@H](C#N)[C@H]1C(F)(F)F | 10 |
| C#C[C@@H]1C[C@H](CC)[C@@H](C#N)[C@@H]1C(F)(F)F | 11 |
| C#C[C@@H]1C[C@@H](CC)[C@H](C#N)[C@@H]1C(F)(F)F | 21 |

C9H15N (±0.8 kJ/mol)

| isomer | enthalpy above the lowest of these (kJ/mol) |
| --- | --- |
| CC#CC/N=C/C(C)(C)C | 0 |
| CC#CC/N=C\C(C)(C)C | 31 |